# Computed enthalpies of isomers (isolated molecules, 298.15 K)

## C10H14ClN (±0.5 kcal/mol)

isomer                    relative enthalpy (kcal/mol)
NC[C@@H](CCCl)c1ccccc1    8.5
Nc1ccc(CCCCCl)cc1         3.4
CN(C)c1cccc(CCCl)c1       16.7
CN(C)CCc1cccc(Cl)c1       20.0
N[C@@H](CCCl)Cc1ccccc1    6.0
CC[C@@H](Cl)Cc1ccc(N)cc1  0.0
CCC[C@@H](N)c1ccc(Cl)cc1  6.9
CCC[C@@H](Cl)c1ccc(N)cc1  1.5

## C6H10O3S (±0.2 kcal/mol)

isomer                     relative enthalpy (kcal/mol)
CC(=O)/C=C(/O)C[S@@](C)=O  3.3
CC(=O)/C=C(\O)C[S@@](C)=O  0.0

## C5H7NO5 (±0.2 kcal/mol)

isomer                                 relative enthalpy (kcal/mol)
O=C(O)[C@@H]1CO[C@H]([N+](=O)[O-])C1   0.5
O=C(O)[C@@H]1CO[C@@H]([N+](=O)[O-])C1  0.0